## Calculated deprotonation enthalpy by substituent (gas phase, 298.15 K, from a machine-learned potential, ±2 kJ/mol)

substituent: molecule; product; deprotonation enthalpy (kJ/mol)
- difluoromethyl: OC(Cc1ccccc1)C(F)F; [O-]C(Cc1ccccc1)C(F)F; 1503.6
- cyclopropyl: OC(Cc1ccccc1)C1CC1; [O-]C(Cc1ccccc1)C1CC1; 1534.3
- 4-fluorophenyl: OC(Cc1ccccc1)c1ccc(F)cc1; [O-]C(Cc1ccccc1)c1ccc(F)cc1; 1508.1
- chloromethyl: OC(CCl)Cc1ccccc1; [O-]C(CCl)Cc1ccccc1; 1506.3
- dimethylamino: CN(C)C(O)Cc1ccccc1; CN(C)C([O-])Cc1ccccc1; 1521.6
- ethyl: CCC(O)Cc1ccccc1; CCC([O-])Cc1ccccc1; 1544.0
- cyanomethyl: N#CCC(O)Cc1ccccc1; N#CCC([O-])Cc1ccccc1; 1488.8
- hydroxy: OC(O)Cc1ccccc1; [O-]C(O)Cc1ccccc1; 1503.5
- trimethylsilyl: C[Si](C)(C)C(O)Cc1ccccc1; C[Si](C)(C)C([O-])Cc1ccccc1; 1531.2
- methoxy: COC(O)Cc1ccccc1; COC([O-])Cc1ccccc1; 1508.5
- acetyl: CC(=O)C(O)Cc1ccccc1; CC(=O)C([O-])Cc1ccccc1; 1509.4
- fluoromethyl: OC(CF)Cc1ccccc1; [O-]C(CF)Cc1ccccc1; 1518.0
- cyano: N#CC(O)Cc1ccccc1; N#CC([O-])Cc1ccccc1; 1474.0
- methyl: CC(O)Cc1ccccc1; CC([O-])Cc1ccccc1; 1550.7
- vinyl: C=CC(O)Cc1ccccc1; C=CC([O-])Cc1ccccc1; 1532.5
- methoxymethyl: COCC(O)Cc1ccccc1; COCC([O-])Cc1ccccc1; 1537.8

- methylthio: CC#CC(O)(O)CSC; CC#CC([O-])(O)CSC; 1487.1
- fluoromethyl: CC#CC(O)(O)CCF; CC#CC([O-])(O)CCF; 1481.4
- ethynyl: C#CCC(O)(O)C#CC; C#CCC([O-])(O)C#CC; 1488.9
- 4-(trifluoromethyl)phenyl: CC#CC(O)(O)Cc1ccc(C(F)(F)F)cc1; CC#CC([O-])(O)Cc1ccc(C(F)(F)F)cc1; 1459.7
- 4-fluorophenyl: CC#CC(O)(O)Cc1ccc(F)cc1; CC#CC([O-])(O)Cc1ccc(F)cc1; 1474.2
- H: CC#CC(C)(O)O; CC#CC(C)([O-])O; 1506.8

- carboxy: O=C(O)CCCCC(=O)OO; O=C(O)CCC[CH-]C(=O)OO; 1422.6
- formyl: O=CCCCCC(=O)OO; O=CCCC[CH-]C(=O)OO; 1482.5
- H: CCCCC(=O)OO; CCC[CH-]C(=O)OO; 1502.1
- chloro: O=C(CCCCCl)OO; O=C([CH-]CCCCl)OO; 1473.1
- tert-butyl: CC(C)(C)CCCCC(=O)OO; CC(C)(C)CCC[CH-]C(=O)OO; 1497.0
- vinyl: C=CCCCCC(=O)OO; C=CCCC[CH-]C(=O)OO; 1498.8
- methylsulfonyl: CS(=O)(=O)CCCCC(=O)OO; CS(=O)(=O)CCC[CH-]C(=O)OO; 1457.4
- methylthio: CSCCCCC(=O)OO; CSCCC[CH-]C(=O)OO; 1494.5